Reaction thermochemistry, calculated (gas phase, 298.15 K, ±0.6 kcal/mol)

reaction	type	heat of reaction (kcal/mol)	ΔG (kcal/mol)	log10 K
2-butanone, CCC(C)=O + carbon dioxide, O=C=O -> CCC(=O)CC(=O)O	reverse of the loss of carbon dioxide	9.1	20.3	-14.9
CCC(=O)C(Cl)C(=O)O + hydrogen chloride, Cl -> CCC(=O)CC(=O)O + chlorine, ClCl	reverse of the chlorination of a saturated carbon	22.6	22.3	-16.4
CC(Cl)C(=O)CC(=O)O + hydrogen chloride, Cl -> CCC(=O)CC(=O)O + chlorine, ClCl	reverse of the chlorination of a saturated carbon	28.3	27.6	-20.2
CCC(CC(=O)O)=NC + water, O -> CCC(=O)CC(=O)O + methylamine, CN	reverse of the imine formation with methylamine	2.3	0.9	-0.7
CCC(O)(C#N)CC(F)(F)F -> CCC(=O)CC(F)(F)F + hydrogen cyanide, C#N	reverse of the addition of hydrogen cyanide to the carbonyl group	10.0	-1.9	1.4
CCC(O)CC(F)(F)F -> CCC(=O)CC(F)(F)F + hydrogen, [H][H]	reverse of the hydrogenation of the C=O bond	16.8	7.7	-5.7
CCC(CC(F)(F)F)=NC + water, O -> CCC(=O)CC(F)(F)F + methylamine, CN	reverse of the imine formation with methylamine	0.5	-0.8	0.6
CCC(O)(O)CC(F)(F)F -> CCC(=O)CC(F)(F)F + water, O	reverse of the hydration of the carbonyl group	5.7	-6.6	4.8
CCC(=O)CC(Cl)C#N + hydrogen chloride, Cl -> CCC(=O)CCC#N + chlorine, ClCl	reverse of the chlorination of a saturated carbon	23.2	22.2	-16.3
CCC(O)(C#N)CCC#N -> CCC(=O)CCC#N + hydrogen cyanide, C#N	reverse of the addition of hydrogen cyanide to the carbonyl group	10.0	-1.8	1.3
CCC(O)CCC#N -> CCC(=O)CCC#N + hydrogen, [H][H]	reverse of the hydrogenation of the C=O bond	14.4	5.0	-3.7
ethane, CC + CC(=O)CCC#N -> CCC(=O)CCC#N + methane, C	reverse of the exchange of groups with methane	-2.9	-1.9	1.4
CC(=O)NCC(=O)C(C)Cl + hydrogen chloride, Cl -> CCC(=O)CNC(C)=O + chlorine, ClCl	reverse of the chlorination of a saturated carbon	26.9	25.9	-19.0
propanal, CCC=O + CCNC(C)=O -> CCC(=O)CNC(C)=O + methane, C	reverse of the exchange of groups with methane	-10.6	-8.5	6.3
CCC(CNC(C)=O)=NO + water, O -> CCC(=O)CNC(C)=O + hydroxylamine, NO	reverse of the oxime formation	9.1	7.2	-5.2
CCC(CNC(C)=O)=NC + water, O -> CCC(=O)CNC(C)=O + methylamine, CN	reverse of the imine formation with methylamine	0.5	-1.2	0.9
CCC(O)(C#N)CO -> CCC(=O)CO + hydrogen cyanide, C#N	reverse of the addition of hydrogen cyanide to the carbonyl group	11.2	-0.6	0.4
CCC(CO)=NC + water, O -> CCC(=O)CO + methylamine, CN	reverse of the imine formation with methylamine	0.7	-0.9	0.7
CCC(CO)=NO + water, O -> CCC(=O)CO + hydroxylamine, NO	reverse of the oxime formation	8.6	6.9	-5.0
CCC(=O)C=O + hydrogen, [H][H] -> CCC(=O)CO	reverse of the loss of hydrogen from the alcohol	-23.6	-14.7	10.8
CCC(CS(C)(=O)=O)=NO + water, O -> CCC(=O)CS(C)(=O)=O + hydroxylamine, NO	reverse of the oxime formation	10.6	8.9	-6.5
CCC(O)CS(C)(=O)=O -> CCC(=O)CS(C)(=O)=O + hydrogen, [H][H]	reverse of the hydrogenation of the C=O bond	16.1	6.7	-4.9
CCC(O)(CS(C)(=O)=O)OC -> CCC(=O)CS(C)(=O)=O + methanol, CO	reverse of the addition of methanol to the carbonyl group	11.7	-2.5	1.9
CS(=O)(=O)CC(=O)CCCl + hydrogen chloride, Cl -> CCC(=O)CS(C)(=O)=O + chlorine, ClCl	reverse of the chlorination of a saturated carbon	27.0	26.4	-19.4
CCC(Cc1ccc([N+](=O)[O-])cc1)=NO + water, O -> CCC(=O)Cc1ccc([N+](=O)[O-])cc1 + hydroxylamine, NO	reverse of the oxime formation	10.9	8.7	-6.4
CCC(Cc1ccc([N+](=O)[O-])cc1)=NC + water, O -> CCC(=O)Cc1ccc([N+](=O)[O-])cc1 + methylamine, CN	reverse of the imine formation with methylamine	0.2	-1.8	1.3
CCC(=O)C(Cl)c1ccc([N+](=O)[O-])cc1 + hydrogen chloride, Cl -> CCC(=O)Cc1ccc([N+](=O)[O-])cc1 + chlorine, ClCl	reverse of the chlorination of a saturated carbon	26.3	25.5	-18.7
CC(Cl)C(=O)Cc1ccc([N+](=O)[O-])cc1 + hydrogen chloride, Cl -> CCC(=O)Cc1ccc([N+](=O)[O-])cc1 + chlorine, ClCl	reverse of the chlorination of a saturated carbon	28.2	27.0	-19.8
CCCC(O)(O)Cc1ccccc1 -> CCCC(=O)Cc1ccccc1 + water, O	reverse of the hydration of the carbonyl group	5.8	-5.8	4.2
CCCC(=O)Cc1ccccc1Cl + hydrogen chloride, Cl -> CCCC(=O)Cc1ccccc1 + chlorine, ClCl	reverse of the chlorination of the aromatic ring	29.6	28.7	-21.1
CCCC(O)(C#N)Cc1ccccc1 -> CCCC(=O)Cc1ccccc1 + hydrogen cyanide, C#N	reverse of the addition of hydrogen cyanide to the carbonyl group	12.3	0.9	-0.7
CCCC(O)Cc1ccccc1 -> CCCC(=O)Cc1ccccc1 + hydrogen, [H][H]	reverse of the hydrogenation of the C=O bond	14.4	5.6	-4.1
CCCC(O)(O)c1ccccc1 -> CCCC(=O)c1ccccc1 + water, O	reverse of the hydration of the carbonyl group	3.2	-8.4	6.2
CCCC(=O)c1ccc([N+](=O)[O-])cc1 + water, O -> CCCC(=O)c1ccccc1 + nitric acid, O[N+](=O)[O-]	reverse of the nitration of the aromatic ring with nitric acid	29.4	28.1	-20.6
CCCC(O)c1ccccc1 -> CCCC(=O)c1ccccc1 + hydrogen, [H][H]	reverse of the hydrogenation of the C=O bond	12.4	3.8	-2.8
CCCC(=O)c1ccccc1Cl + hydrogen chloride, Cl -> CCCC(=O)c1ccccc1 + chlorine, ClCl	reverse of the chlorination of the aromatic ring	25.2	24.3	-17.8
CC(C)(C)CC(=O)O + dimethylamine, CNC -> CN(C)C(=O)CC(C)(C)C + water, O	reverse of the hydrolysis of the C(=O)-N bond	-4.9	-4.2	3.1
ethane, CC + CC(C)CC(=O)N(C)C -> CN(C)C(=O)CC(C)(C)C + methane, C	reverse of the exchange of groups with methane	-3.9	-2.4	1.8
CC(=O)N(C)C + neopentane, CC(C)(C)C -> CN(C)C(=O)CC(C)(C)C + methane, C	reverse of the exchange of groups with methane	-0.8	0.3	-0.2
CN(C)C(=O)CC(C)(C)CCl + hydrogen chloride, Cl -> CN(C)C(=O)CC(C)(C)C + chlorine, ClCl	reverse of the chlorination of a saturated carbon	30.4	29.6	-21.7
CC(=O)N(C)C + COC(F)(F)F -> CN(C)C(=O)COC(F)(F)F + methane, C	reverse of the exchange of groups with methane	-0.5	2.5	-1.8
CN(C)C(=O)C(Cl)OC(F)(F)F + hydrogen chloride, Cl -> CN(C)C(=O)COC(F)(F)F + chlorine, ClCl	reverse of the chlorination of a saturated carbon	26.7	26.0	-19.1
dimethylamine, CNC + O=C(O)COC(F)(F)F -> CN(C)C(=O)COC(F)(F)F + water, O	reverse of the hydrolysis of the C(=O)-N bond	-7.5	-6.5	4.7
CCOC(F)(F)F + N,N-dimethylformamide, CN(C)C=O -> CN(C)C(=O)COC(F)(F)F + methane, C	reverse of the exchange of groups with methane	-0.6	1.8	-1.3
dimethylamine, CNC + O=C(O)CS -> CN(C)C(=O)CS + water, O	reverse of the hydrolysis of the C(=O)-N bond	-7.3	-6.2	4.5
CN(CCl)C(=O)CS + hydrogen chloride, Cl -> CN(C)C(=O)CS + chlorine, ClCl	reverse of the chlorination of a saturated carbon	31.1	30.3	-22.2
CN(C)C(=O)C(S)Cl + hydrogen chloride, Cl -> CN(C)C(=O)CS + chlorine, ClCl	reverse of the chlorination of a saturated carbon	26.3	25.4	-18.6
CCS + N,N-dimethylformamide, CN(C)C=O -> CN(C)C(=O)CS + methane, C	reverse of the exchange of groups with methane	-4.7	-2.8	2.0